Calculated reaction enthalpies from bond strengths (isolated molecules, 298.15 K, bond dissociation enthalpies in kJ/mol, ±2 kJ/mol):

CC#CC(=O)C(=O)OC + hydrogen chloride (Cl) → COC(=O)Cl + CC#CC=O
Broken: C-C in CC#CC(=O)C(=O)OC 323.2, Cl-H in hydrogen chloride (Cl) 431.1
Formed: C-Cl in COC(=O)Cl 359.7, C-H in CC#CC=O 367.3
ΔH = 754.3 - 727.0 = 27.3 kJ/mol

CC(=O)C(=O)C(=O)F + hydrogen ([H][H]) → O=CC(=O)F + acetaldehyde (CC=O)
Broken: C-C in CC(=O)C(=O)C(=O)F 297.6, H-H in hydrogen ([H][H]) 435.4
Formed: C-H in O=CC(=O)F 378.2, C-H in acetaldehyde (CC=O) 372.9
ΔH = 733.0 - 751.1 = -18.1 kJ/mol